**Computed acidities (isolated molecules, 298.15 K, machine-learned potential, ±1.9 kJ/mol)**

CC(O)c1c[nH]cn1

ion formed: atom, deprotonation enthalpy (kJ/mol)
CC(O)c1c[n-]cn1: N, 1434.5
CC([O-])c1c[nH]cn1: O, 1569.0

CC(O)C(O)C(=O)O

CC(O)C(O)C(=O)[O-]: O, 1357.8
CC(O)[C-](O)C(=O)O: C, 1516.8

NCCNC(=O)CCO

NCC[N-]C(=O)CCO: N, 1457.6
NCCNC(=O)[CH-]CO: C, 1536.8

CC(C)c1cc[nH]n1

CC(C)c1cc[n-]n1: N, 1482.0